Electron affinities of radicals (calculated, gas phase, 298.15 K, from a machine-learned potential, ±0.03 eV):

radical,anion,electron affinity (eV)
C=Cc1cccc([N]CCC)c1,C=Cc1cccc([N-]CCC)c1,1.789
CN(C)c1cccc([CH]C(N)=O)c1,CN(C)c1cccc([CH-]C(N)=O)c1,1.962
[CH2]C(=O)Nc1ccc2c(C(=O)OC)c[nH]c2c1,[CH2-]C(=O)Nc1ccc2c(C(=O)OC)c[nH]c2c1,1.989
[NH]c1cc(F)cc(C=O)c1,[NH-]c1cc(F)cc(C=O)c1,2.299
COC(=O)c1c[nH]c2cc([N]C(C)=O)ccc12,COC(=O)c1c[nH]c2cc([N-]C(C)=O)ccc12,2.698
CN(C)c1cccc(CC([NH])=O)c1,CN(C)c1cccc(CC([NH-])=O)c1,2.969
COC(=O)[CH]S(=O)(=O)NCC(C)(C)C,COC(=O)[CH-]S(=O)(=O)NCC(C)(C)C,3.127
COC(=O)C1=C[N]c2cc(NC(C)=O)ccc21,COC(=O)c1c[n-]c2cc(NC(C)=O)ccc12,3.183
COC(=O)CS(=O)(=O)[N]CC(C)(C)C,COC(=O)CS(=O)(=O)[N-]CC(C)(C)C,3.254